# Geometry and vibrations of CC(C)(C)c1csc(C(N)=O)n1, C8H12N2OS (calculated, gas phase, Å, at the energy minimum)

Harmonic vibrations (cm^-1): 42, 64, 113, 118, 194, 221, 231, 246, 276, 297, 305, 318, 329, 367, 405, 432, 514, 517, 554, 613, 636, 723, 735, 765, 787, 823, 890, 950, 954, 960, 965, 1051, 1054, 1094, 1131, 1152, 1248, 1249, 1274, 1343, 1394, 1396, 1401, 1426, 1484, 1491, 1495, 1498, 1507, 1511, 1527, 1553, 1610, 1762, 3029, 3031, 3035, 3105, 3108, 3108, 3113, 3123, 3126, 3260, 3601, 3747
Zero-point energy: 511 kJ/mol
Entropy at 298.15 K (vibrations below 60 cm^-1 counted as 60): 462.4 J/(mol K)
Rotational constants (GHz): 1.561, 0.523, 0.428

24
C8H12N2OS
C -1.305 0.431 3.313
H -1.516 -0.245 -2.085
H 1.846 -1.818 -1.697
H -1.889 -1.239 4.314
C 0.174 1.972 0.110
C 1.039 0.715 -2.351
C 1.565 -1.202 -0.842
C 0.088 0.614 -0.046
H -1.265 -1.515 2.703
H 1.922 1.258 -2.012
H -0.461 -1.549 -2.643
H 0.543 2.697 -0.594
H 0.291 1.439 -2.678
H -1.144 -1.597 -1.011
O -1.553 1.271 4.158
H 1.325 0.116 -3.214
H 2.457 -0.690 -0.478
C -0.737 -0.943 -1.780
H 1.197 -1.852 -0.051
C 0.491 -0.193 -1.255
N -1.514 -0.894 3.451
S -0.400 2.454 1.645
N -0.431 -0.038 1.047
C -0.724 0.809 1.995